# Calculated bond strengths of COC1CCC(CO)CC1 (gas phase, 298.15 K, from a machine-learned potential, ±0.5 kcal/mol)

bond: radicals formed | bond dissociation enthalpy (kcal/mol)
- C-O: methyl radical, [CH3] + [O]C1CCC(CO)CC1 | 83.4
- C-C: COC1CC[CH]CC1 + [CH2]O | 86.0
- C-O: methoxy radical, C[O] + OCC1CC[CH]CC1 | 86.6
- C-O: [CH2]C1CCC(OC)CC1 + hydroxyl radical, [OH] | 94.2
- C-H: CO[C]1CCC(CO)CC1 + hydrogen atom, [H] | 95.0
- C-H: COC1CCC([CH]O)CC1 + hydrogen atom, [H] | 95.2
- C-H: [CH2]OC1CCC(CO)CC1 + hydrogen atom, [H] | 95.3
- C-H: COC1CC[C](CO)CC1 + hydrogen atom, [H] | 97.7
- C-H: COC1C[CH]C(CO)CC1 + hydrogen atom, [H] | 99.0
- C-H: COC1[CH]CC(CO)CC1 + hydrogen atom, [H] | 99.8
- O-H: COC1CCC(C[O])CC1 + hydrogen atom, [H] | 104.4